## Electron affinities of radicals, calculated (isolated molecules, 298.15 K, ±2 kJ/mol)

radical	anion	electron affinity (kJ/mol)
C[Si](C)(C)C=N[O]	C[Si](C)(C)C=N[O-]	156
[CH2]C(=O)Oc1c[nH]c2cc(Br)ccc12	[CH2-]C(=O)Oc1c[nH]c2cc(Br)ccc12	214
[CH2]C(=O)CC(=O)OC(C=C)CC#N	C=CC(CC#N)OC(=O)CC([CH2-])=O	250
CC(=O)OC1=C[N]c2cc(Br)ccc21	CC(=O)Oc1c[n-]c2cc(Br)ccc12	273
C=CC(CC#N)OC(=O)[CH]C(C)=O	C=CC(CC#N)OC(=O)[CH-]C(C)=O	309
C#CC1=NC(C(=O)OC)=C[N]1	C#Cc1nc(C(=O)OC)c[n-]1	326